Conformers, computed (isolated molecules, atoms numbered as in the SMILES, hydrogens last, ±0.4 kJ/mol)

CCO[C@H]1CO[C@H]2O[C@H](C)CC[C@@H](NS(=O)(=O)c3ccccc3)[C@@H]21

conformer,shape,energy above the lowest (kJ/mol)
1,C1-C2-O3-C4 177°; C2-O3-C4-C5 69°; C12-C13-N14-S15 -95°; C13-N14-S15-O16 -178°; N14-S15-C18-C19 -81°; hydrogen bond N14-H···O3 2.11 Å,0.00
2,C1-C2-O3-C4 65°; C2-O3-C4-C5 57°; C12-C13-N14-S15 -88°; C13-N14-S15-O16 -176°; N14-S15-C18-C19 95°; hydrogen bond N14-H···O3 2.08 Å,9.66
3,C1-C2-O3-C4 77°; C2-O3-C4-C5 73°; C12-C13-N14-S15 -122°; C13-N14-S15-O16 -170°; N14-S15-C18-C19 -110°; hydrogen bond N14-H···O3 2.14 Å,14.06

CCO[C@H]1COC[C@@H](C)C1

conformer,shape,energy above the lowest (kJ/mol)
1,C1-C2-O3-C4 -172°; C2-O3-C4-C5 165°; O3 on C4 equatorial; C9 on C8 equatorial,0.00
2,C1-C2-O3-C4 -179°; C2-O3-C4-C5 162°; O3 on C4 equatorial; C9 on C8 equatorial,0.06
3,C1-C2-O3-C4 176°; C2-O3-C4-C5 78°; O3 on C4 equatorial; C9 on C8 equatorial,0.29
4,C1-C2-O3-C4 83°; C2-O3-C4-C5 86°; O3 on C4 equatorial; C9 on C8 equatorial,4.27

CCO[C@H]1COC[C@H](/C=N/O)[C@@]1(N)P(C)C

conformer,shape,energy above the lowest (kJ/mol)
1,C1-C2-O3-C4 168°; C2-O3-C4-C5 67°; C7-C8-C9-N10 119°; C9-N10-O11-H29 179°; C8-C12-N13-H30 68°; O3 on C4 axial; C9 on C8 equatorial; N13 on C12 axial; P14 on C12 equatorial,0.00
2,C1-C2-O3-C4 179°; C2-O3-C4-C5 79°; C7-C8-C9-N10 -1°; C9-N10-O11-H29 180°; C8-C12-N13-H30 -43°; hydrogen bond N13-H···O6 2.20 Å,14.56
3,C1-C2-O3-C4 -179°; C2-O3-C4-C5 86°; C7-C8-C9-N10 114°; C9-N10-O11-H29 -180°; C8-C12-N13-H30 -177°; hydrogen bond N13-H···O6 2.24 Å,19.11
4,C1-C2-O3-C4 79°; C2-O3-C4-C5 80°; C7-C8-C9-N10 121°; C9-N10-O11-H29 178°; C8-C12-N13-H30 -47°; hydrogen bond N13-H···O6 2.25 Å,21.55
5,C1-C2-O3-C4 172°; C2-O3-C4-C5 74°; C7-C8-C9-N10 119°; C9-N10-O11-H29 179°; C8-C12-N13-H30 -175°,21.91

CCO[C@H]1COC[C@H](/C=N\O)[C@]1(N)P(C)C

conformer,shape,energy above the lowest (kJ/mol)
1,C1-C2-O3-C4 174°; C2-O3-C4-C5 76°; C7-C8-C9-N10 140°; C9-N10-O11-H29 -176°; C8-C12-N13-H30 67°; O3 on C4 axial; C9 on C8 equatorial; N13 on C12 equatorial; P14 on C12 axial,0.00
2,C1-C2-O3-C4 83°; C2-O3-C4-C5 88°; C7-C8-C9-N10 89°; C9-N10-O11-H29 179°; C8-C12-N13-H30 48°; O3 on C4 equatorial; C9 on C8 axial; N13 on C12 axial; P14 on C12 equatorial,0.53
3,C1-C2-O3-C4 171°; C2-O3-C4-C5 68°; C7-C8-C9-N10 131°; C9-N10-O11-H29 -179°; C8-C12-N13-H30 174°; O3 on C4 axial; C9 on C8 equatorial; N13 on C12 equatorial; P14 on C12 axial,12.52

CCO[C@H]1COC[C@@H](N(O)[C@H](O)c2cccc(N)c2)C1

conformer,shape,energy above the lowest (kJ/mol)
1,C1-C2-O3-C4 -175°; C2-O3-C4-C5 164°; C7-C8-N9-O10 -171°; C8-N9-O10-H32 -143°; C8-N9-C11-O12 -54°; O3 on C4 equatorial; N9 on C8 equatorial,0.00
2,C1-C2-O3-C4 -174°; C2-O3-C4-C5 165°; C7-C8-N9-O10 -171°; C8-N9-O10-H32 -142°; C8-N9-C11-O12 -54°; O3 on C4 equatorial; N9 on C8 equatorial,0.44
3,C1-C2-O3-C4 175°; C2-O3-C4-C5 78°; C7-C8-N9-O10 54°; C8-N9-O10-H32 116°; C8-N9-C11-O12 66°; O3 on C4 equatorial; N9 on C8 equatorial,2.22
4,C1-C2-O3-C4 -174°; C2-O3-C4-C5 169°; C7-C8-N9-O10 53°; C8-N9-O10-H32 137°; C8-N9-C11-O12 -56°; O3 on C4 equatorial; N9 on C8 equatorial,10.89
5,C1-C2-O3-C4 -83°; C2-O3-C4-C5 150°; C7-C8-N9-O10 -62°; C8-N9-O10-H32 145°; C8-N9-C11-O12 -175°; O3 on C4 equatorial; N9 on C8 equatorial,19.42

CCO[C@H]1COC[C@H](OC(=O)NC[C@@H]2CS2)C1

conformer,shape,energy above the lowest (kJ/mol)
1,C1-C2-O3-C4 171°; C2-O3-C4-C5 76°; C7-C8-O9-C10 75°; C8-O9-C10-O11 2°; O9-C10-N12-C13 167°; O3 on C4 equatorial; O9 on C8 axial,0.00
2,C1-C2-O3-C4 -177°; C2-O3-C4-C5 163°; C7-C8-O9-C10 160°; C8-O9-C10-O11 -2°; O9-C10-N12-C13 -169°; O3 on C4 equatorial; O9 on C8 axial,2.76
3,C1-C2-O3-C4 -178°; C2-O3-C4-C5 161°; C7-C8-O9-C10 80°; C8-O9-C10-O11 3°; O9-C10-N12-C13 -177°; O3 on C4 equatorial; O9 on C8 axial,4.23
4,C1-C2-O3-C4 82°; C2-O3-C4-C5 94°; C7-C8-O9-C10 163°; C8-O9-C10-O11 -7°; O9-C10-N12-C13 -166°; O3 on C4 equatorial; O9 on C8 axial,5.87
5,C1-C2-O3-C4 -177°; C2-O3-C4-C5 164°; C7-C8-O9-C10 162°; C8-O9-C10-O11 0°; O9-C10-N12-C13 -1°; O3 on C4 equatorial; O9 on C8 axial,10.54